Conformers, calculated (gas phase, atoms numbered as in the SMILES, hydrogens last, ±0.004 eV)

CC(=O)[C@@H]1C(=O)OC[C@H]1CC(=O)O:

conformer,shape,relative energy (eV)
1,C1-C2-C4-C5 -65°; C8-C9-C10-C11 -63°; C9-C10-C11-O12 5°; C10-C11-O13-H23 -179°,0.000
2,C1-C2-C4-C5 -65°; C8-C9-C10-C11 62°; C9-C10-C11-O12 2°; C10-C11-O13-H23 -180°,0.001
3,C1-C2-C4-C5 -79°; C8-C9-C10-C11 174°; C9-C10-C11-O12 -80°; C10-C11-O13-H23 -174°,0.003
4,C1-C2-C4-C5 -76°; C8-C9-C10-C11 -70°; C9-C10-C11-O12 -1°; C10-C11-O13-H23 179°,0.012
5,C1-C2-C4-C5 -67°; C8-C9-C10-C11 59°; C9-C10-C11-O12 57°; C10-C11-O13-H23 -179°,0.030

CC(=O)[C@@H]1C(=O)OC[C@@H]1CCl:

conformer,shape,relative energy (eV)
1,C1-C2-C4-C5 -92°; C8-C9-C10-Cl11 -176°,0.000
2,C1-C2-C4-C5 -85°; C8-C9-C10-Cl11 65°,0.037
3,C1-C2-C4-C5 -22°; C8-C9-C10-Cl11 -64°,0.069
4,C1-C2-C4-C5 18°; C8-C9-C10-Cl11 -49°,0.164

CC(=O)[C@@H]1C(=O)OC[C@@H]1[SiH3]:

conformer,shape,relative energy (eV)
1,C1-C2-C4-C5 -71°,0.000
2,C1-C2-C4-C5 -74°,0.050

CC(=O)[C@@H]1C(=O)OC[C@H]1[SiH3]:

conformer,shape,relative energy (eV)
1,C1-C2-C4-C5 -72°,0.000
2,C1-C2-C4-C5 -75°,0.029
3,C1-C2-C4-C5 29°,0.089

CC(=O)[C@@H]1C(=O)OC[C@@H]1c1ccco1:

conformer,shape,relative energy (eV)
1,C1-C2-C4-C5 -92°; C8-C9-C10-C11 5°,0.000
2,C1-C2-C4-C5 24°; C8-C9-C10-C11 144°,0.017
3,C1-C2-C4-C5 -152°; C8-C9-C10-C11 135°,0.019
4,C1-C2-C4-C5 27°; C8-C9-C10-C11 131°,0.061
5,C1-C2-C4-C5 34°; C8-C9-C10-C11 -19°,0.101

CC(=O)[C@@H]1COC(=O)[C@H]1C(=O)O:

conformer,shape,relative energy (eV)
1,C1-C2-C4-C5 -128°; C7-C9-C10-O11 149°; C9-C10-O12-H20 11°; hydrogen bond O12-H···O8 1.84 Å,0.000
2,C1-C2-C4-C5 -177°; C7-C9-C10-O11 141°; C9-C10-O12-H20 14°; hydrogen bond O12-H···O8 1.83 Å,0.063